Bond lengths and angles (computed, gas phase, atoms numbered as in the SMILES, hydrogens last)

CO[C@H]1[C@@H]2CCSCC[C@H]2CC[C@@H]1/N=N/c1nn[nH]n1

bond	length (Å)
C1-O2	1.417
O2-C3	1.417
C3-C4	1.529
C4-C5	1.534
C5-C6	1.524
C6-S7	1.807
S7-C8	1.810
C8-C9	1.529
C9-C10	1.537
C10-C11	1.527
C11-C12	1.521
C12-C13	1.523
C13-N14	1.459
N14=N15	1.246
N15-C16	1.410
C16:N17	1.354
N17:N18	1.306
N18:N19	1.321
N19:N20	1.319
C13-C3	1.527
N20:C16	1.325
C10-C4	1.534
C1-H21	1.086
C1-H22	1.094
C1-H23	1.091
C3-H24	1.098
C4-H25	1.096
C5-H26	1.091
C5-H27	1.092
C6-H28	1.090
C6-H29	1.091
C8-H30	1.091
C8-H31	1.090
C9-H32	1.093
C9-H33	1.090
C10-H34	1.097
C11-H35	1.091
C11-H36	1.095
C12-H37	1.093
C12-H38	1.091
C13-H39	1.094
N19-H40	1.006

angle	value (degrees)
C1-O2-C3	114.1
O2-C3-C4	108.6
O2-C3-C13	109.2
C4-C3-C13	110.5
C3-C4-C5	111.1
C3-C4-C10	110.2
C5-C4-C10	113.5
C4-C5-C6	112.8
C5-C6-S7	116.4
C6-S7-C8	103.3
S7-C8-C9	114.2
C8-C9-C10	116.1
C9-C10-C11	111.3
C9-C10-C4	114.0

CO[C@H]1[C@H](NC(=O)Nc2c[nH]cn2)C[C@@H]1OC(F)(F)F

bond	length (Å)
C1-O2	1.419
O2-C3	1.387
C3-C4	1.556
C4-N5	1.432
N5-C6	1.353
C6=O7	1.222
C6-N8	1.388
N8-C9	1.387
C9:C10	1.372
C10:N11	1.380
N11:C12	1.346
C12:N13	1.318
C4-C14	1.542
C14-C15	1.536
C15-O16	1.429
O16-C17	1.336
C17-F18	1.338
C17-F19	1.321
C17-F20	1.341
C15-C3	1.518
N13:C9	1.370
C1-H21	1.094
C1-H22	1.086
C1-H23	1.092
C3-H24	1.099
C4-H25	1.088
N5-H26	1.012
N8-H27	1.004
C10-H28	1.073
N11-H29	1.003
C12-H30	1.075
C14-H31	1.090
C14-H32	1.085
C15-H33	1.089

angle	value (degrees)
C1-O2-C3	112.2
O2-C3-C4	120.6
O2-C3-C15	114.7
C4-C3-C15	87.7
C3-C4-N5	120.0
C3-C4-C14	87.6
N5-C4-C14	116.4
C4-N5-C6	121.2
N5-C6-O7	124.3
N5-C6-N8	116.3
O7-C6-N8	119.3
C6-N8-C9	130.4
N8-C9-C10	126.7
N8-C9-N13	122.8

CO[C@@H]1[C@H](NC(=O)Nc2c[nH]cn2)C[C@@H]1OC(F)(F)F

bond	length (Å)
C1-O2	1.418
O2-C3	1.402
C3-C4	1.553
C4-N5	1.431
N5-C6	1.384
C6=O7	1.218
C6-N8	1.366
N8-C9	1.390
C9:C10	1.368
C10:N11	1.382
N11:C12	1.351
C12:N13	1.315
C4-C14	1.543
C14-C15	1.527
C15-O16	1.428
O16-C17	1.337
C17-F18	1.320
C17-F19	1.342
C17-F20	1.337
C15-C3	1.550
N13:C9	1.369
C1-H21	1.086
C1-H22	1.088
C1-H23	1.092
C3-H24	1.092
C4-H25	1.086
N5-H26	1.008
N8-H27	1.005
C10-H28	1.071
N11-H29	1.002
C12-H30	1.075
C14-H31	1.089
C14-H32	1.086
C15-H33	1.089

angle	value (degrees)
C1-O2-C3	113.8
O2-C3-C4	107.2
O2-C3-C15	113.3
C4-C3-C15	86.0
C3-C4-N5	117.4
C3-C4-C14	88.6
N5-C4-C14	117.9
C4-N5-C6	118.3
N5-C6-O7	123.6
N5-C6-N8	113.5
O7-C6-N8	123.0
C6-N8-C9	124.0
N8-C9-C10	130.6
N8-C9-N13	117.8